Computed positions (Å), relaxed molecules. Atoms in no particular order

Positions:
C1 -0.680 -1.643 0.219
H2 2.510 2.401 0.607
N3 -0.668 -2.368 2.382
H4 1.003 0.467 0.884
H5 0.144 3.596 -0.999
C6 0.919 0.294 -0.191
H7 1.109 1.528 -1.998
C8 -0.439 -0.324 -0.492
H9 0.139 -2.332 -0.014
H10 -2.824 -1.588 0.052
H11 -1.232 0.373 -0.209
H12 2.633 3.229 -1.009
H13 0.033 2.761 0.616
H14 -2.017 -2.495 -1.236
H15 -2.178 -3.203 0.371
H16 -0.536 -0.499 -1.567
H17 1.710 -0.413 -0.460
C18 -2.006 -2.273 -0.169
C19 0.547 2.852 -0.331
C20 1.124 1.595 -0.918
N21 -0.685 -3.235 3.118
C22 2.038 2.633 -0.336
N23 -0.643 -1.359 1.678

Bonds of each atom but hydrogen, with their lengths:
C1: C8 1.518, H9 1.095, C18 1.518, N23 1.487
N3: N21 1.137, N23 1.231
C6: H4 1.092, C8 1.522, H17 1.094, C20 1.504
C8: C1 1.518, C6 1.522, H11 1.093, H16 1.093
C18: C1 1.518, H10 1.090, H14 1.090, H15 1.089
C19: H5 1.078, H13 1.081, C20 1.503, C22 1.507
C20: C6 1.504, H7 1.082, C19 1.503, C22 1.501
N21: N3 1.137
C22: H2 1.080, H12 1.078, C19 1.507, C20 1.501
N23: C1 1.487, N3 1.231

Double bonds: N3=N21, N3=N23

C1 [C@@H]: H9, C8, N23 clockwise seen from C18

SMILES: C[C@@H](CCC1CC1)N=[N+]=[N-]

Atoms in the order of the SMILES: C18, C1, C8, C6, C20, C22, C19, N23, N3, N21

---

Positions:
P1 -0.881 -0.305 -0.646
C2 1.911 -0.459 -0.218
H3 0.699 1.289 0.368
H4 1.181 0.147 2.456
H5 -0.528 -2.326 1.200
C6 -2.112 0.790 0.162
H7 0.350 0.249 -2.652
S8 -0.221 -1.713 2.353
N9 2.115 -1.085 0.981
H10 -2.286 0.449 1.182
H11 -1.781 1.830 0.177
C12 0.941 -0.532 1.639
O13 2.521 -0.456 -1.254
C14 -0.533 0.660 -2.165
H15 2.802 -1.752 1.290
H16 -1.382 0.569 -2.842
H17 -0.362 1.715 -1.949
H18 -3.054 0.728 -0.382
C19 0.621 0.203 0.299

Bonds of each atom but hydrogen, with their lengths:
P1: C6 1.835, C14 1.833, C19 1.846
C2: N9 1.368, O13 1.202, C19 1.539
C6: P1 1.835, H10 1.089, H11 1.092, H18 1.090
S8: H5 1.341, C12 1.804
N9: C2 1.368, C12 1.455, H15 1.006
C12: H4 1.089, S8 1.804, N9 1.455, C19 1.561
O13: C2 1.202
C14: P1 1.833, H7 1.089, H16 1.090, H17 1.090
C19: P1 1.846, C2 1.539, H3 1.091, C12 1.561

Double bond: C2=O13

SMILES: CP(C)[C@@H]1C(=O)N[C@@H]1S

Atoms in the order of the SMILES: C14, P1, C6, C19, C2, O13, N9, C12, S8